Geometry, calculated (gas phase, Å, at the energy minimum)

24
C11H10BrFO
H -1.6912 -3.1731 -3.0533
C -0.8561 -1.0976 -0.4661
Br 1.6987 4.5439 2.2630
C 1.0303 2.9480 0.0325
H 0.0803 2.1912 3.0366
H 1.2716 3.8063 -0.5742
C 0.8195 1.8603 2.3009
H 0.7024 2.0381 -0.4506
H -1.5508 1.4774 1.7920
C 1.1260 2.9836 1.3545
H -2.6682 -1.4421 -1.5646
C -0.9503 0.7417 1.2696
C 1.0329 -2.4507 -1.1702
C 0.4863 -1.4826 -0.3373
C -1.0966 -2.6914 -2.2917
C -1.6295 -1.7232 -1.4524
H -2.5600 0.0550 0.2186
H 1.7228 1.5746 2.8377
C -1.4958 -0.0767 0.3620
C 0.2326 -3.0365 -2.1332
H 1.1032 -1.0255 0.4189
F 0.7624 -3.9728 -2.9386
H 2.0647 -2.7551 -1.0769
O 0.3650 0.7072 1.6229

Structure: C=C(Br)CO/C=C\c1ccc(F)cc1